# Calculated proton affinities (isolated molecules, 298.15 K, ±1.9 kJ/mol)

## C=CCSC=CC(F)F

| ion formed | atom | proton affinity (kJ/mol) |
| --- | --- | --- |
| C=CC[SH+]C=CC(F)F | S | 806.9 |

## C#CCCN(C)[N+](=O)[O-]

| ion formed | atom | proton affinity (kJ/mol) |
| --- | --- | --- |
| C#CCC[NH+](C)[N+](=O)[O-] | N | 831.8 |

## CN=CCC(C)=O

| ion formed | atom | proton affinity (kJ/mol) |
| --- | --- | --- |
| C[NH+]=CCC(C)=O | N | 957.5 |

## C=CCC(=O)Cl

| ion formed | atom | proton affinity (kJ/mol) |
| --- | --- | --- |
| C=CCC(=[OH+])Cl | O | 762.5 |

## CNC1CCOCC1

| ion formed | atom | proton affinity (kJ/mol) |
| --- | --- | --- |
| C[NH2+]C1CCOCC1 | N | 945.7 |

## CN(C)C1=CCCC1

| ion formed | atom | proton affinity (kJ/mol) |
| --- | --- | --- |
| C[NH+](C)C1=CCCC1 | N | 938.9 |

## C#CCC=NCC#N

| ion formed | atom | proton affinity (kJ/mol) |
| --- | --- | --- |
| C#CCC=[NH+]CC#N | N | 881.1 |
| C#CCC=NCC#[NH+] | N | 787.1 |

## OCc1nnn[nH]1

| ion formed | atom | proton affinity (kJ/mol) |
| --- | --- | --- |
| OCc1[nH]nn[nH+]1 | N | 870.5 |
| OCc1n[nH+]n[nH]1 | N | 869.9 |
| OCc1nn[nH+][nH]1 | N | 810.4 |